Bond lengths and angles (calculated, gas phase, atoms numbered as in the SMILES, hydrogens last)

**Cc1ccccc1/N=C\[C@H]1[C@H](C)CCS[C@]1(C)O**

{"bond": "C1-C2", "length_angstrom": 1.501}
{"bond": "C2:C3", "length_angstrom": 1.393}
{"bond": "C3:C4", "length_angstrom": 1.391}
{"bond": "C4:C5", "length_angstrom": 1.390}
{"bond": "C5:C6", "length_angstrom": 1.389}
{"bond": "C6:C7", "length_angstrom": 1.395}
{"bond": "C7-N8", "length_angstrom": 1.413}
{"bond": "N8=C9", "length_angstrom": 1.274}
{"bond": "C9-C10", "length_angstrom": 1.510}
{"bond": "C10-C11", "length_angstrom": 1.551}
{"bond": "C11-C12", "length_angstrom": 1.527}
{"bond": "C11-C13", "length_angstrom": 1.531}
{"bond": "C13-C14", "length_angstrom": 1.520}
{"bond": "C14-S15", "length_angstrom": 1.808}
{"bond": "S15-C16", "length_angstrom": 1.824}
{"bond": "C16-C17", "length_angstrom": 1.522}
{"bond": "C16-O18", "length_angstrom": 1.418}
{"bond": "C7:C2", "length_angstrom": 1.401}
{"bond": "C16-C10", "length_angstrom": 1.536}

{"angle": "C1-C2-C3", "value_degrees": 121.4}
{"angle": "C1-C2-C7", "value_degrees": 120.4}
{"angle": "C3-C2-C7", "value_degrees": 118.2}
{"angle": "C2-C3-C4", "value_degrees": 121.6}
{"angle": "C3-C4-C5", "value_degrees": 119.5}
{"angle": "C4-C5-C6", "value_degrees": 119.8}
{"angle": "C5-C6-C7", "value_degrees": 120.4}
{"angle": "C6-C7-N8", "value_degrees": 120.4}
{"angle": "C6-C7-C2", "value_degrees": 120.4}
{"angle": "N8-C7-C2", "value_degrees": 119.0}
{"angle": "C7-N8-C9", "value_degrees": 120.5}
{"angle": "N8-C9-C10", "value_degrees": 127.4}
{"angle": "C9-C10-C11", "value_degrees": 108.6}
{"angle": "C9-C10-C16", "value_degrees": 110.5}

**CC(=O)[C@H]1CCc2nccnc2C1**

{"bond": "C1-C2", "length_angstrom": 1.506}
{"bond": "C2=O3", "length_angstrom": 1.211}
{"bond": "C2-C4", "length_angstrom": 1.518}
{"bond": "C4-C5", "length_angstrom": 1.534}
{"bond": "C5-C6", "length_angstrom": 1.522}
{"bond": "C6-C7", "length_angstrom": 1.504}
{"bond": "C7:N8", "length_angstrom": 1.336}
{"bond": "N8:C9", "length_angstrom": 1.331}
{"bond": "C9:C10", "length_angstrom": 1.388}
{"bond": "C10:N11", "length_angstrom": 1.331}
{"bond": "N11:C12", "length_angstrom": 1.336}
{"bond": "C12-C13", "length_angstrom": 1.503}
{"bond": "C13-C4", "length_angstrom": 1.521}
{"bond": "C12:C7", "length_angstrom": 1.402}

{"angle": "C1-C2-O3", "value_degrees": 122.0}
{"angle": "C1-C2-C4", "value_degrees": 116.4}
{"angle": "O3-C2-C4", "value_degrees": 121.6}
{"angle": "C2-C4-C5", "value_degrees": 108.9}
{"angle": "C2-C4-C13", "value_degrees": 111.7}
{"angle": "C5-C4-C13", "value_degrees": 109.4}
{"angle": "C4-C5-C6", "value_degrees": 110.2}
{"angle": "C5-C6-C7", "value_degrees": 112.5}
{"angle": "C6-C7-N8", "value_degrees": 116.9}
{"angle": "C6-C7-C12", "value_degrees": 121.6}
{"angle": "N8-C7-C12", "value_degrees": 121.5}
{"angle": "C7-N8-C9", "value_degrees": 116.8}
{"angle": "N8-C9-C10", "value_degrees": 121.8}
{"angle": "C9-C10-N11", "value_degrees": 121.9}

**COC(=O)/C=C(/C)c1ccc(Cl)cc1**

{"bond": "C1-O2", "length_angstrom": 1.430}
{"bond": "O2-C3", "length_angstrom": 1.350}
{"bond": "C3=O4", "length_angstrom": 1.206}
{"bond": "C3-C5", "length_angstrom": 1.476}
{"bond": "C5=C6", "length_angstrom": 1.343}
{"bond": "C6-C7", "length_angstrom": 1.501}
{"bond": "C6-C8", "length_angstrom": 1.483}
{"bond": "C8:C9", "length_angstrom": 1.395}
{"bond": "C9:C10", "length_angstrom": 1.390}
{"bond": "C10:C11", "length_angstrom": 1.387}
{"bond": "C11-Cl12", "length_angstrom": 1.731}
{"bond": "C11:C13", "length_angstrom": 1.389}
{"bond": "C13:C14", "length_angstrom": 1.387}
{"bond": "C14:C8", "length_angstrom": 1.395}

{"angle": "C1-O2-C3", "value_degrees": 114.2}
{"angle": "O2-C3-O4", "value_degrees": 122.9}
{"angle": "O2-C3-C5", "value_degrees": 109.4}
{"angle": "O4-C3-C5", "value_degrees": 127.7}
{"angle": "C3-C5-C6", "value_degrees": 126.0}
{"angle": "C5-C6-C7", "value_degrees": 119.9}
{"angle": "C5-C6-C8", "value_degrees": 124.9}
{"angle": "C7-C6-C8", "value_degrees": 115.2}
{"angle": "C6-C8-C9", "value_degrees": 120.0}
{"angle": "C6-C8-C14", "value_degrees": 121.1}
{"angle": "C9-C8-C14", "value_degrees": 118.8}
{"angle": "C8-C9-C10", "value_degrees": 121.0}
{"angle": "C9-C10-C11", "value_degrees": 119.0}
{"angle": "C10-C11-Cl12", "value_degrees": 119.5}

**COC(=O)/C=C(\C)c1ccc(Cl)cc1**

{"bond": "C1-O2", "length_angstrom": 1.430}
{"bond": "O2-C3", "length_angstrom": 1.349}
{"bond": "C3=O4", "length_angstrom": 1.208}
{"bond": "C3-C5", "length_angstrom": 1.474}
{"bond": "C5=C6", "length_angstrom": 1.347}
{"bond": "C6-C7", "length_angstrom": 1.501}
{"bond": "C6-C8", "length_angstrom": 1.482}
{"bond": "C8:C9", "length_angstrom": 1.399}
{"bond": "C9:C10", "length_angstrom": 1.387}
{"bond": "C10:C11", "length_angstrom": 1.389}
{"bond": "C11-Cl12", "length_angstrom": 1.730}
{"bond": "C11:C13", "length_angstrom": 1.387}
{"bond": "C13:C14", "length_angstrom": 1.389}
{"bond": "C14:C8", "length_angstrom": 1.398}

{"angle": "C1-O2-C3", "value_degrees": 114.3}
{"angle": "O2-C3-O4", "value_degrees": 122.5}
{"angle": "O2-C3-C5", "value_degrees": 109.4}
{"angle": "O4-C3-C5", "value_degrees": 128.1}
{"angle": "C3-C5-C6", "value_degrees": 126.1}
{"angle": "C5-C6-C7", "value_degrees": 124.5}
{"angle": "C5-C6-C8", "value_degrees": 118.8}
{"angle": "C7-C6-C8", "value_degrees": 116.7}
{"angle": "C6-C8-C9", "value_degrees": 121.5}
{"angle": "C6-C8-C14", "value_degrees": 120.4}
{"angle": "C9-C8-C14", "value_degrees": 118.2}
{"angle": "C8-C9-C10", "value_degrees": 121.2}
{"angle": "C9-C10-C11", "value_degrees": 119.2}
{"angle": "C10-C11-Cl12", "value_degrees": 119.6}